Enthalpies of isomers of C4H6FNO2 (calculated, isolated molecules, 298.15 K, machine-learned potential, ±0.8 kJ/mol)

isomer	enthalpy above the lowest of these (kJ/mol)
N[C@H]1C[C@@H](F)C(=O)O1	0.1
N[C@H]1C[C@H](F)C(=O)O1	0.0